Reaction energies (computed, gas phase, 298.15 K, from a machine-learned potential, ±2 kJ/mol):

reaction	reaction enthalpy (kJ/mol)	ΔG (kJ/mol)
C#CC(=C=O)CC=C + hydrogen bromide (Br) -> C#CC(=C=O)CCCBr	-79.1	-32.3
C#CC(=C=O)CC=C + hydrogen ([H][H]) -> C#CC(=C=O)CCC	-131.0	-95.2